Computed geometry and vibrations (gas phase, Å, at the energy minimum)

NC(=O)/C=C(/c1ccncc1)C1CC1, C11H12N2O:

26
NC(=O)/C=C(/c1ccncc1)C1CC1
H -0.949 -2.204 -0.402
C -1.717 0.835 0.842
N -3.652 -0.593 0.803
O 3.524 0.255 0.089
H 0.745 0.272 -3.385
H -0.701 -0.261 -2.409
H -3.367 -2.492 0.072
C -3.063 0.574 1.073
C -1.524 -1.390 0.017
H 0.572 2.563 -2.326
C 0.160 0.386 -2.486
C 0.933 0.685 -1.217
C 1.388 -0.383 1.000
C 0.056 1.737 -1.862
H 4.474 -0.884 2.060
C -0.918 -0.170 0.301
C 2.869 -0.284 0.964
H 1.995 0.821 -1.326
H 2.957 -1.388 2.719
C -2.879 -1.550 0.284
N 3.472 -0.853 2.048
H -3.699 1.339 1.499
H -1.297 1.799 1.091
H -0.877 1.989 -1.382
C 0.534 0.044 0.051
H 0.965 -0.847 1.883

Frequencies (harmonic, cm-1): 22, 36, 61, 77, 97, 153, 159, 225, 238, 270, 307, 343, 382, 421, 530, 562, 604, 654, 685, 692, 736, 746, 765, 794, 835, 845, 868, 893, 898, 912, 937, 981, 1004, 1006, 1012, 1053, 1084, 1090, 1092, 1101, 1158, 1162, 1212, 1222, 1240, 1249, 1275, 1352, 1352, 1357, 1438, 1448, 1473, 1510, 1528, 1593, 1626, 1640, 1681, 1747, 3149, 3154, 3156, 3172, 3174, 3196, 3198, 3236, 3238, 3252, 3613, 3754
Zero-point energy: 555 kJ/mol
Entropy at 298.15 K (vibrations below 60 cm^-1 counted as 60): 481.3 J/(mol K)
Rotational constants (GHz): 1.134, 0.442, 0.364

CC(=O)C(=O)CCC(=O)c1ccc(C)cc1, C13H14O3:

30
CC(=O)C(=O)CCC(=O)c1ccc(C)cc1
H 0.698 2.417 -4.544
H -0.438 3.759 -4.197
C -1.052 -1.037 -1.272
H -0.216 -1.673 -1.573
C 0.149 -1.647 1.373
H -2.062 -1.221 -3.162
C -0.511 0.051 -0.368
C 1.057 0.379 3.034
C -0.719 0.414 -3.246
C -1.141 1.829 -3.650
H 0.477 2.953 -2.891
C 0.696 -1.954 2.614
C 0.054 -0.321 0.955
C -0.034 2.816 -3.844
C 1.749 -1.273 4.802
C 0.516 0.692 1.800
O -0.527 1.212 -0.739
C 1.156 -0.950 3.461
H 0.440 1.717 1.467
H -2.577 0.180 -2.221
O 0.375 -0.000 -3.564
C -1.720 -0.429 -2.495
O -2.316 2.069 -3.813
H 1.411 1.171 3.681
H -0.195 -2.449 0.735
H -1.749 -1.665 -0.717
H 1.745 -2.345 4.986
H 1.188 -0.787 5.600
H 0.766 -2.988 2.926
H 2.778 -0.920 4.864

Frequencies (harmonic, cm-1): 17, 27, 34, 37, 55, 98, 112, 123, 131, 197, 240, 270, 279, 317, 342, 360, 392, 410, 461, 479, 536, 562, 571, 611, 646, 657, 720, 730, 764, 819, 833, 860, 924, 938, 970, 982, 1002, 1008, 1024, 1034, 1040, 1058, 1065, 1103, 1132, 1186, 1202, 1224, 1242, 1272, 1292, 1332, 1338, 1382, 1389, 1403, 1418, 1440, 1456, 1469, 1475, 1480, 1494, 1502, 1551, 1619, 1660, 1724, 1759, 1771, 3043, 3048, 3054, 3068, 3098, 3109, 3130, 3133, 3140, 3173, 3176, 3180, 3203, 3210
Zero-point energy: 633 kJ/mol
Entropy at 298.15 K (vibrations below 60 cm^-1 counted as 60): 542.7 J/(mol K)
Rotational constants (GHz): 1.508, 0.223, 0.209